## Acidities (calculated, gas phase, 298.15 K, ±0.5 kcal/mol)

### COC1CN(C(F)F)C2CNCCC12O

| ion formed | atom | deprotonation enthalpy (kcal/mol) |
| --- | --- | --- |
| COC1CN(C(F)F)C2CNCCC12[O-] | O | 359.9 |
| COC1CN(C(F)F)C2C[N-]CCC12O | N | 375.8 |

### COC1CNCC1Cl

| ion formed | atom | deprotonation enthalpy (kcal/mol) |
| --- | --- | --- |
| COC1C[N-]CC1Cl | N | 381.2 |

### COC1CNCN1

| ion formed | atom | deprotonation enthalpy (kcal/mol) |
| --- | --- | --- |
| COC1CNC[N-]1 | N | 377.6 |
| COC1C[N-]CN1 | N | 385.7 |

### COC1CNCNC1

| ion formed | atom | deprotonation enthalpy (kcal/mol) |
| --- | --- | --- |
| COC1C[N-]CNC1 | N | 383.0 |